Bond strengths, computed (isolated molecules, 298.15 K, from a machine-learned potential, ±2 kJ/mol)

**CCCC(=O)CN**

bond	radicals formed	bond dissociation enthalpy (kJ/mol)
C-H	CCCC(=O)[CH]N + [H]	320
C-C	CCC[C]=O + [CH2]N	322
C-N	[CH2]C(=O)CCC + [NH2]	338
C-C	[CH2]C + [CH2]C(=O)CN	349
C-C	[CH2]CC + NC[C]=O	350
C-C	[CH3] + [CH2]CC(=O)CN	375
C-H	CC[CH]C(=O)CN + [H]	385
C-H	C[CH]CC(=O)CN + [H]	413
N-H	CCCC(=O)C[NH] + [H]	419
C-H	[CH2]CCC(=O)CN + [H]	426

**CCNC(=O)CS**

bond	radicals formed	bond dissociation enthalpy (kJ/mol)
C-S	[CH2]C(=O)NCC + [SH]	300
C-C	CCN[C]=O + [CH2]S	343
C-C	[CH3] + [CH2]NC(=O)CS	350
S-H	CCNC(=O)C[S] + [H]	364
C-H	CCNC(=O)[CH]S + [H]	369
C-H	C[CH]NC(=O)CS + [H]	388
C-N	[CH2]C + [NH]C(=O)CS	408
C-N	CC[NH] + O=[C]CS	410
C-H	[CH2]CNC(=O)CS + [H]	428
N-H	CC[N]C(=O)CS + [H]	454

**FCSCCc1ccccc1**

bond	radicals formed	bond dissociation enthalpy (kJ/mol)
C-C	[CH2]SCF + [CH2]c1ccccc1	303
C-S	FC[S] + [CH2]Cc1ccccc1	315
C-S	[CH2]F + [S]CCc1ccccc1	317
C-H	FCSC[CH]c1ccccc1 + [H]	371
C-H	FCS[CH]Cc1ccccc1 + [H]	399
C-H	F[CH]SCCc1ccccc1 + [H]	403
C-C	[CH2]CSCF + [c]1ccccc1	428
C-F	[F] + [CH2]SCCc1ccccc1	440
C-H	FCSCCc1[c]cccc1 + [H]	471
C-H	FCSCCc1c[c]ccc1 + [H]	471
C-H	FCSCCc1cc[c]cc1 + [H]	473

**C[Si](C)(C)C(O)C[N+](=O)[O-]**

bond	radicals formed	bond dissociation enthalpy (kJ/mol)
C-N	[CH2]C(O)[Si](C)(C)C + O=[N+][O-]	257
C-Si	C[Si](C)C + O=[N+]([O-])C[CH]O	346
C-C	C[Si](C)(C)[CH]O + [CH2][N+](=O)[O-]	352
C-H	C[Si](C)(C)[C](O)C[N+](=O)[O-] + [H]	370
C-O	C[Si](C)(C)[CH]C[N+](=O)[O-] + [OH]	382
C-Si	[CH3] + C[Si](C)C(O)C[N+](=O)[O-]	392
C-H	C[Si](C)(C)C(O)[CH][N+](=O)[O-] + [H]	397
O-H	C[Si](C)(C)C([O])C[N+](=O)[O-] + [H]	409
C-H	[CH2][Si](C)(C)C(O)C[N+](=O)[O-] + [H]	425

**CCBOC(F)(F)F**

bond	radicals formed	bond dissociation enthalpy (kJ/mol)
C-C	[CH3] + [CH2]BOC(F)(F)F	346
C-H	C[CH]BOC(F)(F)F + [H]	380
C-O	CCB[O] + F[C](F)F	406
C-H	[CH2]CBOC(F)(F)F + [H]	416
C-B	[CH2]C + [BH]OC(F)(F)F	443
B-H	CC[B]OC(F)(F)F + [H]	446
C-F	CCBO[C](F)F + [F]	536
B-O	[BH]CC + [O]C(F)(F)F	631

**COC(CCCO)(OC)C(C)(C)C**

bond	radicals formed	bond dissociation enthalpy (kJ/mol)
C-O	[CH3] + COC([O])(CCCO)C(C)(C)C	316
C-C	CO[C](CCCO)OC + C[C](C)C	316
C-C	COC(CCCO)(OC)[C](C)C + [CH3]	332
C-C	CO[C](OC)C(C)(C)C + [CH2]CCO	338
C-O	C[O] + CO[C](CCCO)C(C)(C)C	348
C-C	[CH2]CC(OC)(OC)C(C)(C)C + [CH2]O	356
C-C	[CH2]C(OC)(OC)C(C)(C)C + [CH2]CO	364
C-H	COC(CC[CH]O)(OC)C(C)(C)C + [H]	389
C-O	[CH2]CCC(OC)(OC)C(C)(C)C + [OH]	395
C-H	[CH2]OC(CCCO)(OC)C(C)(C)C + [H]	396
C-H	COC(C[CH]CO)(OC)C(C)(C)C + [H]	399
C-H	COC([CH]CCO)(OC)C(C)(C)C + [H]	404
C-H	[CH2]C(C)(C)C(CCCO)(OC)OC + [H]	422
O-H	COC(CCC[O])(OC)C(C)(C)C + [H]	436

**CC(=O)NC1CCC(=O)C(C)C1**

bond	radicals formed	bond dissociation enthalpy (kJ/mol)
C-C	CC(=O)NC1C[CH]C(=O)CC1 + [CH3]	343
C-H	C[C]1CC(NC(C)=O)CCC1=O + [H]	368
C-C	[CH3] + CC1CC(N[C]=O)CCC1=O	370
C-H	CC(=O)NC1C[CH]C(=O)C(C)C1 + [H]	385
C-H	CC(=O)N[C]1CCC(=O)C(C)C1 + [H]	399
C-N	CC([NH])=O + CC1C[CH]CCC1=O	402
C-N	C[C]=O + CC1CC([NH])CCC1=O	405
C-H	[CH2]C(=O)NC1CCC(=O)C(C)C1 + [H]	412
C-H	CC(=O)NC1[CH]CC(=O)C(C)C1 + [H]	415
C-H	CC(=O)NC1[CH]C(C)C(=O)CC1 + [H]	416
C-H	[CH2]C1CC(NC(C)=O)CCC1=O + [H]	427
N-H	CC(=O)[N]C1CCC(=O)C(C)C1 + [H]	450